## Calculated bonds broken and formed (gas phase, 298.15 K, bond dissociation enthalpies in kJ/mol, ±2 kJ/mol)

CC(C)(C)C1(C)CO1 + F (hydrogen fluoride) → CF (fluoromethane) + CC(C)C1(C)CO1
Broken: C-C in CC(C)(C)C1(C)CO1 354.6, F-H in F (hydrogen fluoride) 570.3
Formed: C-F in CF (fluoromethane) 461.5, C-H in CC(C)C1(C)CO1 400.8
ΔH = 924.9 - 862.3 = 62.6 kJ/mol

N#CCC1CCSC1 + Br (hydrogen bromide) → N#CCBr + C1CCSC1
Broken: C-C in N#CCC1CCSC1 342.8, Br-H in Br (hydrogen bromide) 364.7
Formed: C-Br in N#CCBr 242.7, C-H in C1CCSC1 411.6
ΔH = 707.5 - 654.3 = 53.2 kJ/mol

NCCC(=S)CCl + Cl (hydrogen chloride) → S=C(Cl)CCl + CCN (ethylamine)
Broken: C-C in NCCC(=S)CCl 365.6, Cl-H in Cl (hydrogen chloride) 431.1
Formed: C-Cl in S=C(Cl)CCl 329.5, C-H in CCN (ethylamine) 425.7
ΔH = 796.7 - 755.2 = 41.5 kJ/mol

O=CC1NC(=O)C1CF + [H][H] (hydrogen) → C=O (formaldehyde) + O=C1NCC1CF
Broken: C-C in O=CC1NC(=O)C1CF 339.5, H-H in [H][H] (hydrogen) 435.4
Formed: C-H in C=O (formaldehyde) 368.5, C-H in O=C1NCC1CF 412.5
ΔH = 774.9 - 781.0 = -6.1 kJ/mol